Electron affinities of radicals, computed (gas phase, 298.15 K, ±0.5 kcal/mol):

radical: anion; electron affinity (kcal/mol)
[NH]C1CCC(Br)CN1: [NH-]C1CCC(Br)CN1; 32.2
NC1CCC(Br)C[N]1: NC1CCC(Br)C[N-]1; 36.4